Calculated reaction enthalpies from bond strengths (isolated molecules, 298.15 K, bond dissociation enthalpies in kcal/mol, ±0.5 kcal/mol)

C=Cc1nc(Cl)co1 + Cl → Clc1coc(Cl)n1 + C=C: ΔH 19.3 kcal/mol
  broken: C-C in C=Cc1nc(Cl)co1 126.4, Cl-H in Cl 103.0
  formed: C-Cl in Clc1coc(Cl)n1 99.6, C-H in C=C 110.5

C=Cc1nc(F)co1 + N → Nc1nc(F)co1 + C=C: ΔH 6.7 kcal/mol
  broken: C-C in C=Cc1nc(F)co1 126.5, N-H in N 107.2
  formed: C-N in Nc1nc(F)co1 116.5, C-H in C=C 110.5

C=Cc1nc(SC)co1 + Br → CSc1coc(Br)n1 + C=C: ΔH 18.9 kcal/mol
  broken: C-C in C=Cc1nc(SC)co1 125.0, Br-H in Br 87.2
  formed: C-Br in CSc1coc(Br)n1 82.8, C-H in C=C 110.5

CC(=O)Nc1ncco1 + OO → CC(=O)NO + Oc1ncco1: ΔH -23.9 kcal/mol
  broken: N-C in CC(=O)Nc1ncco1 118.1, O-O in OO 50.1
  formed: N-O in CC(=O)NO 70.3, C-O in Oc1ncco1 121.8

CC(=O)c1coc(N)n1 + Cl → CC(=O)c1coc(Cl)n1 + N: ΔH 12.2 kcal/mol
  broken: C-N in CC(=O)c1coc(N)n1 115.9, Cl-H in Cl 103.0
  formed: C-Cl in CC(=O)c1coc(Cl)n1 99.5, N-H in N 107.2